## Isomers of C6H8BrClO (calculated, gas phase, 298.15 K, from a machine-learned potential, ±1.7 kJ/mol)

isomer	relative enthalpy (kJ/mol)
C=CO[C@H](/C=C\Br)CCl	180
O=C1CC[C@H](Br)C[C@H]1Cl	2
O=C1CC[C@H](Cl)C[C@H]1Br	0